## Geometry and vibrations, computed (isolated molecules, Å, at the energy minimum)

### N[C@@H]1CCC(=O)[C@@H](C(=O)O)C1, C7H11NO3

Frequencies (harmonic, cm-1): 43, 88, 121, 200, 224, 271, 288, 323, 382, 404, 408, 471, 574, 608, 643, 718, 741, 779, 837, 856, 876, 898, 933, 954, 1000, 1035, 1061, 1081, 1117, 1124, 1155, 1214, 1239, 1268, 1282, 1290, 1340, 1355, 1384, 1401, 1402, 1417, 1471, 1476, 1493, 1505, 1660, 1742, 1827, 2991, 3040, 3045, 3052, 3055, 3088, 3109, 3130, 3436, 3499, 3584
Zero-point energy: 115.8 kcal/mol
Entropy at 298.15 K (vibrations below 60 cm^-1 counted as 60): 411.3 J/(mol K)
Rotational constants (GHz): 1.740, 0.916, 0.663

22
N[C@@H]1CCC(=O)[C@@H](C(=O)O)C1 C7H11NO3
N 2.223 -0.054 -0.080
C 1.132 0.052 -1.049
C 0.541 1.456 -0.992
C -0.106 1.748 0.367
C -1.099 0.682 0.734
O -2.247 0.954 1.046
C -0.559 -0.731 0.675
C -1.500 -1.882 1.027
O -1.112 -3.018 0.964
O -2.741 -1.581 1.403
C 0.064 -0.980 -0.712
H 2.969 0.586 -0.319
H 2.620 -0.985 -0.099
H 1.464 -0.137 -2.076
H -0.204 1.556 -1.783
H 1.316 2.198 -1.190
H -0.610 2.711 0.377
H 0.671 1.742 1.134
H 0.263 -0.770 1.396
H -2.845 -0.607 1.366
H 0.477 -1.988 -0.715
H -0.718 -0.951 -1.474

### O=C(c1nnns1)N1C[C@@H]2CC[C@@H]3[C@@H](C[C@@H]3C(F)(F)F)[C@H]2C1, C13H15F3N4OS

Frequencies (harmonic, cm-1): 18, 33, 40, 50, 80, 90, 120, 149, 163, 194, 216, 226, 244, 258, 278, 281, 307, 353, 377, 407, 422, 474, 505, 524, 530, 545, 580, 601, 629, 654, 661, 689, 715, 741, 759, 762, 798, 804, 859, 870, 891, 926, 941, 944, 959, 973, 991, 1019, 1032, 1037, 1078, 1100, 1110, 1122, 1136, 1140, 1161, 1175, 1188, 1201, 1205, 1216, 1220, 1230, 1251, 1256, 1258, 1264, 1280, 1295, 1312, 1317, 1332, 1338, 1354, 1360, 1368, 1395, 1408, 1420, 1422, 1439, 1442, 1497, 1501, 1512, 1513, 1516, 1522, 1694, 2987, 3005, 3025, 3037, 3050, 3053, 3062, 3076, 3078, 3083, 3093, 3112, 3121, 3138, 3142
Zero-point energy: 179.2 kcal/mol
Entropy at 298.15 K (vibrations below 60 cm^-1 counted as 60): 584.7 J/(mol K)
Rotational constants (GHz): 0.669, 0.102, 0.094

37
O=C(c1nnns1)N1C[C@@H]2CC[C@@H]3[C@@H](C[C@@H]3C(F)(F)F)[C@H]2C1 C13H15F3N4OS
O -1.242 -2.377 3.727
C -0.278 -2.167 2.997
C 1.044 -2.704 3.438
N 2.225 -2.538 2.899
N 3.185 -3.175 3.618
N 2.766 -3.799 4.658
S 1.118 -3.647 4.846
N -0.354 -1.480 1.849
C -1.649 -0.898 1.460
C -1.247 0.051 0.346
C -2.275 0.482 -0.680
C -1.597 1.477 -1.626
C -0.374 0.891 -2.345
C 0.562 0.046 -1.426
C 1.395 1.323 -1.165
C 0.836 1.852 -2.501
C 0.656 3.330 -2.702
F -0.176 3.585 -3.721
F 1.828 3.916 -2.989
F 0.168 3.964 -1.627
C -0.124 -0.726 -0.328
C 0.700 -1.222 0.850
H -2.111 -0.422 2.321
H -2.321 -1.683 1.104
H -0.821 0.949 0.810
H -3.137 0.957 -0.209
H -2.642 -0.394 -1.223
H -1.307 2.339 -1.026
H -2.300 1.848 -2.372
H -0.686 0.396 -3.264
H 1.153 -0.626 -2.050
H 2.473 1.222 -1.072
H 1.008 1.902 -0.327
H 1.458 1.513 -3.330
H -0.595 -1.602 -0.793
H 1.392 -0.458 1.209
H 1.269 -2.122 0.642

### O=C(c1nnns1)N1C[C@@H]2CC[C@@H]3[C@H](C[C@H]3C(F)(F)F)[C@@H]2C1, C13H15F3N4OS

Frequencies (harmonic, cm-1): 17, 32, 39, 50, 74, 90, 109, 150, 172, 196, 216, 240, 244, 264, 274, 302, 307, 359, 373, 412, 423, 464, 505, 524, 532, 558, 590, 596, 633, 652, 661, 667, 732, 758, 760, 776, 791, 832, 839, 872, 887, 922, 939, 954, 958, 990, 995, 1004, 1028, 1037, 1047, 1065, 1100, 1114, 1132, 1152, 1159, 1186, 1196, 1200, 1210, 1216, 1227, 1240, 1248, 1255, 1257, 1258, 1274, 1293, 1306, 1313, 1318, 1340, 1348, 1348, 1371, 1394, 1402, 1414, 1425, 1438, 1460, 1492, 1503, 1508, 1513, 1516, 1522, 1694, 3005, 3018, 3029, 3038, 3039, 3044, 3064, 3071, 3074, 3081, 3092, 3096, 3112, 3128, 3145
Zero-point energy: 179.1 kcal/mol
Entropy at 298.15 K (vibrations below 60 cm^-1 counted as 60): 584.2 J/(mol K)
Rotational constants (GHz): 0.444, 0.134, 0.113

37
O=C(c1nnns1)N1C[C@@H]2CC[C@@H]3[C@H](C[C@H]3C(F)(F)F)[C@@H]2C1 C13H15F3N4OS
O 3.257 2.722 1.262
C 2.278 2.042 1.555
C 1.512 2.436 2.776
N 0.410 1.924 3.261
N 0.023 2.575 4.389
N 0.787 3.539 4.753
S 2.074 3.733 3.714
N 1.865 0.986 0.840
C 2.601 0.629 -0.378
C 1.631 -0.288 -1.113
C 0.686 0.536 -2.012
C -0.569 -0.204 -2.507
C -1.225 -0.718 -1.251
C -0.317 -1.668 -0.476
C -1.578 -2.211 0.233
C -2.345 -1.757 -1.042
C -3.751 -1.261 -0.897
F -3.863 -0.316 0.046
F -4.592 -2.249 -0.564
F -4.198 -0.726 -2.043
C 0.933 -1.018 0.063
C 0.749 0.070 1.117
H 3.530 0.120 -0.113
H 2.858 1.534 -0.927
H 2.170 -1.010 -1.728
H 0.357 1.418 -1.454
H 1.269 0.910 -2.856
H -1.201 0.477 -3.077
H -0.297 -1.036 -3.162
H -1.473 0.131 -0.607
H 0.003 -2.442 -1.182
H -1.865 -1.596 1.085
H -1.614 -3.263 0.501
H -2.338 -2.533 -1.807
H 1.630 -1.763 0.456
H 0.803 -0.316 2.131
H -0.203 0.592 1.018

### O=C(c1nnns1)N1C[C@@H]2CC[C@H]3[C@@H](C[C@@H]3C(F)(F)F)[C@@H]2C1, C13H15F3N4OS

Frequencies (harmonic, cm-1): 16, 31, 44, 62, 70, 73, 115, 144, 172, 206, 210, 222, 260, 264, 276, 296, 310, 340, 392, 403, 440, 454, 488, 524, 529, 546, 581, 593, 642, 644, 661, 666, 710, 759, 760, 788, 805, 836, 845, 882, 886, 927, 940, 944, 954, 973, 998, 1009, 1034, 1041, 1064, 1073, 1090, 1119, 1128, 1155, 1168, 1168, 1186, 1194, 1208, 1217, 1224, 1236, 1243, 1249, 1258, 1262, 1276, 1290, 1304, 1316, 1324, 1327, 1351, 1356, 1372, 1379, 1400, 1402, 1436, 1438, 1464, 1491, 1504, 1508, 1513, 1517, 1524, 1694, 3006, 3019, 3029, 3038, 3042, 3044, 3066, 3070, 3074, 3076, 3094, 3095, 3109, 3125, 3146
Zero-point energy: 179.0 kcal/mol
Entropy at 298.15 K (vibrations below 60 cm^-1 counted as 60): 586.4 J/(mol K)
Rotational constants (GHz): 0.602, 0.106, 0.104

37
O=C(c1nnns1)N1C[C@@H]2CC[C@H]3[C@@H](C[C@@H]3C(F)(F)F)[C@@H]2C1 C13H15F3N4OS
O -2.928 -1.340 -2.647
C -1.754 -1.584 -2.388
C -1.269 -2.973 -2.647
N -0.104 -3.505 -2.380
N -0.065 -4.811 -2.754
N -1.144 -5.261 -3.281
S -2.327 -4.091 -3.360
N -0.903 -0.682 -1.879
C 0.528 -0.828 -1.587
C 0.970 0.598 -1.246
C 2.228 0.649 -0.361
C 2.018 0.284 1.121
C 0.834 1.102 1.565
C -0.422 0.782 0.761
C -1.255 1.359 1.927
C -0.043 0.990 2.828
C 0.280 1.869 3.997
F 1.453 1.529 4.552
F -0.653 1.782 4.954
F 0.370 3.161 3.654
C -0.322 1.238 -0.673
C -1.405 0.662 -1.574
H 1.064 -1.232 -2.442
H 0.681 -1.515 -0.755
H 1.202 1.104 -2.186
H 2.990 0.005 -0.805
H 2.626 1.666 -0.399
H 2.928 0.500 1.681
H 1.804 -0.781 1.239
H 1.055 2.167 1.427
H -0.557 -0.305 0.781
H -2.215 0.906 2.159
H -1.358 2.442 1.854
H -0.114 -0.036 3.188
H -0.290 2.327 -0.727
H -2.381 0.589 -1.098
H -1.524 1.234 -2.497

### CS(=O)(=O)[C@@H]1CCNc2nncnc21, C7H10N4O2S

Frequencies (harmonic, cm-1): 49, 60, 93, 156, 184, 195, 247, 268, 306, 312, 352, 391, 426, 446, 494, 522, 533, 561, 599, 637, 665, 742, 761, 782, 828, 896, 910, 926, 977, 978, 984, 1036, 1078, 1084, 1154, 1161, 1175, 1204, 1235, 1251, 1262, 1292, 1340, 1355, 1364, 1367, 1385, 1405, 1454, 1464, 1468, 1487, 1517, 1538, 1586, 1614, 3047, 3062, 3064, 3087, 3111, 3129, 3170, 3184, 3219, 3620
Zero-point energy: 116.2 kcal/mol
Entropy at 298.15 K (vibrations below 60 cm^-1 counted as 60): 455.6 J/(mol K)
Rotational constants (GHz): 1.090, 0.574, 0.440

24
CS(=O)(=O)[C@@H]1CCNc2nncnc21 C7H10N4O2S
C -1.401 -2.103 1.442
S -1.220 -1.454 -0.186
O -0.048 -2.033 -0.780
O -2.484 -1.556 -0.857
C -0.901 0.308 0.074
C -1.088 1.050 -1.252
C 0.080 0.814 -2.199
N 1.316 1.200 -1.542
C 1.532 0.911 -0.234
N 2.773 1.060 0.234
N 2.996 0.850 1.528
C 1.978 0.506 2.301
N 0.709 0.322 1.903
C 0.478 0.513 0.622
H -0.515 -1.863 2.022
H -2.295 -1.680 1.892
H -1.508 -3.177 1.312
H -1.643 0.624 0.808
H -1.159 2.115 -1.028
H -2.019 0.734 -1.719
H 0.107 -0.231 -2.511
H -0.041 1.436 -3.083
H 2.153 1.297 -2.092
H 2.202 0.357 3.346